# Geometry and vibrations of O=C(O)[C@H]1CCCC[C@H]1C1CC1, C10H16O2, calculated (gas phase, Å, at the energy minimum)

28
O=C(O)[C@H]1CCCC[C@H]1C1CC1 C10H16O2
C 0.32 -1.77 0.47
H 0.35 -1.02 -2.16
H -0.57 3.14 -1.60
C -0.54 -2.59 1.38
C -0.18 -3.11 0.02
H 1.38 -1.71 0.71
H -0.86 2.75 0.84
O 2.14 0.73 0.96
H 0.91 2.51 -0.91
C -0.87 1.91 0.14
H -0.95 -3.12 -0.73
H 1.82 1.92 2.84
H -1.55 -2.26 1.54
C -0.13 2.26 -1.14
H 0.53 -3.92 -0.05
H -0.93 0.40 1.66
H -1.92 1.70 -0.10
O 0.92 1.71 2.55
C 0.44 -0.17 -1.48
H 1.50 -0.02 -1.29
C 1.06 1.00 1.41
H -0.08 -3.06 2.24
C -0.15 1.08 -2.12
C -0.29 0.66 0.82
H -1.19 0.89 -2.41
C -0.25 -0.52 -0.16
H -1.31 -0.74 -0.39
H 0.39 1.33 -3.03

Frequencies (harmonic, cm-1): 32, 75, 107, 132, 142, 197, 268, 272, 340, 360, 382, 440, 458, 522, 550, 613, 694, 749, 777, 805, 817, 837, 854, 880, 900, 926, 929, 967, 986, 1022, 1048, 1055, 1073, 1090, 1109, 1118, 1146, 1150, 1168, 1199, 1204, 1224, 1241, 1266, 1281, 1306, 1316, 1322, 1348, 1368, 1386, 1389, 1391, 1435, 1437, 1474, 1490, 1493, 1499, 1508, 1518, 1806, 2982, 3014, 3028, 3033, 3044, 3060, 3076, 3081, 3092, 3099, 3137, 3142, 3173, 3223, 3237, 3769
Zero-point energy: 652 kJ/mol
Entropy at 298.15 K (vibrations below 60 cm^-1 counted as 60): 438.5 J/(mol K)
Rotational constants (GHz): 1.176, 0.826, 0.604